Distorted molecules: computed positions (pm) and forces (nN, ±0.014); atoms in the order of the SMILES, hydrogens last

**F/C=C/C=C\C=C\Oc1ccccc1**

Energy above the relaxed shape: 1867 zJ

{"atoms": ["F", "C", "C", "C", "C", "C", "C", "O", "C", "C", "C", "C", "C", "C", "H", "H", "H", "H", "H", "H", "H", "H", "H", "H", "H"],
 "positions": [[96.5, -265.4, 592.7], [-15.6, -268.6, 510.0], [-6.8, -190.5, 371.6], [-125.0, -193.0, 308.3], [-123.3, -114.3, 192.3], [-27.7, -36.0, 138.1], [-28.3, 32.9, 2.9], [48.8, 125.4, -45.2], [49.1, 122.7, -173.2], [102.7, 261.3, -199.9], [105.5, 306.2, -348.7], [70.8, 208.4, -427.6], [33.7, 51.0, -400.1], [12.8, 50.3, -263.1], [-102.2, -330.8, 548.4], [62.7, -131.5, 365.3], [-211.5, -271.7, 316.2], [-207.7, -132.3, 116.5], [62.3, -23.0, 202.5], [-143.4, 1.3, -28.5], [106.4, 315.7, -132.9], [145.4, 397.9, -376.1], [88.1, 208.5, -561.2], [2.6, -24.1, -470.0], [-13.0, -74.1, -226.1]],
 "forces": [[-2.729, -0.412, -1.671], [2.502, 3.632, -5.261], [-10.759, -16.115, 16.138], [-3.743, -0.194, -6.463], [-7.543, -3.717, -3.333], [7.707, 6.861, -4.69], [-9.91, -9.649, 10.948], [-0.589, -3.423, 7.338], [9.744, 23.346, 4.07], [-3.789, -16.215, -25.926], [0.557, -2.561, 11.418], [-0.92, -11.922, -14.501], [0.892, 12.065, 2.64], [-6.048, -23.66, -10.754], [2.181, 1.34, -1.001], [11.749, 9.583, -1.799], [3.165, 2.861, 0.641], [1.113, 0.504, 2.122], [-0.684, 0.422, -1.299], [4.795, 2.608, -1.118], [1.897, 14.927, 18.32], [0.521, 2.364, -0.927], [-0.88, 1.304, 6.568], [0.272, 0.336, -0.418], [0.498, 5.71, -1.043]]}

**Cc1c[nH]c(=O)nc1N**

Energy above the relaxed shape: 256 zJ

{"atoms": ["C", "C", "C", "N", "C", "O", "N", "C", "N", "H", "H", "H", "H", "H", "H", "H"],
 "positions": [[-148.1, -137.5, 10.5], [-59.1, -20.2, 13.9], [-92.5, 102.7, 47.5], [5.6, 201.2, 53.8], [135.1, 182.3, 7.2], [207.3, 292.4, 14.5], [162.9, 63.3, -28.6], [80.1, -36.2, -31.9], [138.8, -155.9, -65.2], [-156.9, -180.5, -92.7], [-244.8, -107.3, 35.1], [-115.6, -217.0, 71.9], [-192.1, 126.5, 79.1], [-27.1, 296.0, 72.9], [223.3, -155.9, -95.8], [55.7, -222.6, -84.3]],
 "forces": [[0.381, -0.28, -3.388], [3.366, -3.943, -2.649], [1.816, 3.218, 1.215], [-4.471, -0.105, -0.041], [0.897, 12.503, 3.429], [-2.948, -7.16, -1.202], [4.385, -3.823, -2.682], [1.043, 0.4, 1.705], [-18.465, -0.912, 4.416], [0.243, 0.608, 1.007], [-2.678, 0.359, 1.038], [0.508, -1.233, 1.496], [-0.336, 0.544, 0.202], [1.071, -0.791, -0.159], [10.156, -0.493, -4.345], [5.031, 1.108, -0.042]]}